Electron affinities of radicals (computed, gas phase, 298.15 K, ±0.6 kcal/mol)

radical: anion | electron affinity (kcal/mol)
[O]c1nc(Cc2ccccc2)cs1: [O-]c1nc(Cc2ccccc2)cs1 | 61.8
C[Si](C)(C)[CH]C(=O)CC(O)C(F)(F)F: C[Si](C)(C)[CH-]C(=O)CC(O)C(F)(F)F | 67.2
C[Si](C)(C)CC(=O)[CH]C(O)C(F)(F)F: C[Si](C)(C)CC(=O)[CH-]C(O)C(F)(F)F | 63.7